Distorted molecules: computed positions (Å) and forces (eV/Å, ±0.009); atoms in the order of the SMILES, hydrogens last

C#C[C@H]1C[C@@H]1/C=C\C(=O)OC:

Energy above the relaxed shape: 0.294 eV

C1: at (-1.372, -1.820, 3.657); force (1.737, 0.522, -1.592)
C2: at (-0.430, -1.529, 2.929); force (-0.442, -0.077, 0.771)
C3: at (0.759, -1.163, 2.155); force (-2.050, -1.026, -0.525)
C4: at (1.256, -2.092, 1.104); force (-0.952, -2.077, -0.066)
C5: at (0.565, -0.866, 0.644); force (-0.608, -0.336, 0.857)
C6: at (1.341, 0.211, 0.112); force (1.213, 0.563, -0.413)
C7: at (0.992, 1.080, -0.847); force (0.856, 1.046, -0.539)
C8: at (-0.308, 1.135, -1.568); force (0.616, -0.947, 1.961)
O9: at (-1.216, 0.363, -1.349); force (-0.156, 0.213, -0.595)
O10: at (-0.361, 2.169, -2.384); force (0.479, 0.140, -0.475)
C11: at (-1.577, 2.259, -3.080); force (-1.205, 0.981, -0.523)
H12: at (-2.248, -2.084, 4.166); force (-0.458, -0.135, 0.398)
H13: at (1.461, -0.572, 2.645); force (1.005, 0.844, 0.746)
H14: at (2.305, -2.195, 0.988); force (0.790, 0.174, -0.157)
H15: at (0.721, -3.071, 0.962); force (0.506, 1.269, 0.261)
H16: at (-0.442, -0.966, 0.294); force (-0.179, -0.067, -0.111)
H17: at (2.383, 0.285, 0.495); force (-0.809, 0.073, -0.189)
H18: at (1.743, 1.846, -1.127); force (-0.693, -0.575, 0.081)
H19: at (-1.480, 3.105, -3.770); force (0.077, -0.204, 0.270)
H20: at (-2.386, 2.486, -2.360); force (0.273, -0.370, -0.521)
H21: at (-1.791, 1.367, -3.670); force (-0.003, -0.010, 0.360)

O=C(Cl)CCC(=O)c1cccs1:

Energy above the relaxed shape: 5.705 eV

O1: at (3.097, 0.049, -0.877); force (-1.311, 1.558, 7.193)
C2: at (3.045, 0.321, 0.435); force (8.118, 0.717, -13.824)
Cl3: at (4.743, 1.090, 0.879); force (-2.087, -0.644, 0.463)
C4: at (2.178, -0.103, 1.314); force (-1.934, 4.126, 8.089)
C5: at (0.906, -0.533, 0.927); force (3.479, 5.700, -12.254)
C6: at (0.147, 0.696, 0.194); force (2.146, 2.463, 3.767)
O7: at (0.633, 1.863, 0.484); force (-2.472, -4.136, -2.181)
C8: at (-1.136, 0.339, -0.393); force (1.935, 8.299, -0.785)
C9: at (-1.785, -0.725, -0.526); force (-4.159, -7.899, -2.054)
C10: at (-3.078, -0.638, -1.323); force (3.415, 0.361, 2.753)
C11: at (-3.312, 0.665, -1.590); force (-4.737, -3.020, -2.313)
S12: at (-2.212, 1.713, -1.209); force (4.886, 2.325, 2.322)
H13: at (2.188, 0.907, 2.104); force (-0.513, -2.618, -1.748)
H14: at (2.644, -0.788, 1.907); force (1.511, -2.068, 1.872)
H15: at (1.074, -1.223, 0.129); force (-0.242, -0.956, -0.502)
H16: at (0.416, -0.879, 1.572); force (-7.303, -4.969, 9.425)
H17: at (-1.394, -1.761, -0.243); force (-0.587, 1.620, -0.209)
H18: at (-3.679, -1.481, -1.416); force (-1.088, -0.990, -0.463)
H19: at (-4.253, 0.942, -2.115); force (0.944, 0.129, 0.450)

COc1ccc(/C=C(/O)CC(C)=O)cc1:

Energy above the relaxed shape: 2.420 eV

C1: at (1.951, -4.355, -0.210); force (2.015, -0.677, -3.098)
O2: at (2.663, -3.217, 0.242); force (-1.979, 0.540, 0.981)
C3: at (1.787, -2.188, 0.602); force (-0.124, 1.068, -0.259)
C4: at (2.389, -1.051, 1.173); force (0.382, 0.574, -0.239)
C5: at (1.656, 0.129, 1.529); force (-1.285, -3.894, -1.581)
C6: at (0.235, 0.166, 1.336); force (4.602, -1.995, -0.088)
C7: at (-0.447, 1.321, 1.687); force (-3.947, 4.622, 0.700)
C8: at (-1.462, 1.989, 0.890); force (4.773, -3.909, 5.479)
O9: at (-2.119, 2.973, 1.476); force (-0.182, 0.230, 0.815)
C10: at (-1.837, 1.524, -0.397); force (-0.230, 0.946, -3.215)
C11: at (-1.810, 2.794, -1.288); force (0.326, -1.119, -3.900)
C12: at (-1.105, 2.646, -2.666); force (1.251, -2.944, 1.116)
O13: at (-2.374, 3.840, -1.122); force (-0.633, 0.644, 1.737)
C14: at (-0.226, -1.027, 0.824); force (-7.600, 2.529, -0.555)
C15: at (0.361, -2.103, 0.350); force (4.951, -2.994, 0.350)
H16: at (2.739, -5.123, -0.449); force (-0.666, 0.826, 0.170)
H17: at (1.476, -4.084, -1.196); force (0.122, -0.475, 1.000)
H18: at (1.272, -4.868, 0.425); force (-0.787, 0.306, 1.111)
H19: at (3.504, -1.074, 1.203); force (-1.052, 0.148, 0.315)
H20: at (2.185, 0.916, 1.894); force (1.269, 2.252, 1.018)
H21: at (-0.211, 1.774, 2.755); force (-0.582, -0.711, -2.477)
H22: at (-2.454, 3.485, 0.764); force (-0.997, 1.455, -0.948)
H23: at (-2.848, 1.160, -0.461); force (-0.709, -0.078, 0.201)
H24: at (-1.225, 0.759, -0.911); force (0.059, 0.529, 0.884)
H25: at (-1.173, 3.478, -3.320); force (-0.226, 0.883, -0.157)
H26: at (-0.024, 2.411, -2.427); force (-0.908, 0.406, -0.389)
H27: at (-1.433, 1.707, -3.225); force (0.107, 1.121, 0.854)
H28: at (-1.437, -1.030, 0.657); force (2.819, -0.046, 0.532)
H29: at (-0.119, -2.981, -0.001); force (-0.769, -0.235, -0.356)